Computed vibrations of N#C[C@@H]1CCC[C@H]2CC[C@@H]3C[C@H](N)CC[C@@]23S1, C14H22N2S (gas phase, harmonic)

Harmonic vibrations (cm^-1): 52, 84, 112, 128, 158, 167, 210, 217, 246, 258, 269, 281, 290, 318, 345, 374, 404, 427, 439, 449, 456, 490, 497, 525, 545, 589, 610, 624, 691, 792, 805, 835, 848, 870, 873, 898, 906, 928, 952, 970, 988, 998, 1004, 1015, 1046, 1057, 1073, 1096, 1097, 1109, 1131, 1132, 1143, 1164, 1180, 1191, 1202, 1214, 1224, 1242, 1266, 1272, 1291, 1297, 1311, 1320, 1322, 1325, 1352, 1359, 1364, 1374, 1382, 1385, 1387, 1392, 1418, 1426, 1433, 1484, 1490, 1494, 1497, 1498, 1505, 1508, 1512, 1658, 2289, 2959, 3006, 3024, 3025, 3026, 3028, 3039, 3041, 3045, 3046, 3048, 3057, 3070, 3072, 3086, 3093, 3095, 3099, 3104, 3106, 3483, 3571
Zero-point energy: 909 kJ/mol
Entropy at 298.15 K (vibrations below 60 cm^-1 counted as 60): 512.0 J/(mol K)
Rotational constants (GHz): 0.572, 0.375, 0.290